**Conformers (calculated, isolated molecules, atoms numbered as in the SMILES, hydrogens last, from a machine-learned potential, ±0.4 kJ/mol)**

CCO[C@H](C(C)=O)[P@](C)[C@H]1C[C@H]2CCCC[C@@H](NC)[C@@H]2O1

| conformer | shape | energy above the lowest (kJ/mol) |
| --- | --- | --- |
| 1 | C1-C2-O3-C4 -177°; C2-O3-C4-C5 -152°; O3-C4-C5-C6 -13°; O3-C4-P8-C9 179°; C4-P8-C10-C11 -72° | 0.00 |
| 2 | C1-C2-O3-C4 -175°; C2-O3-C4-C5 -158°; O3-C4-C5-C6 -16°; O3-C4-P8-C9 -173°; C4-P8-C10-C11 -177°; hydrogen bond N18-H···O21 2.27 Å | 0.01 |
| 3 | C1-C2-O3-C4 -178°; C2-O3-C4-C5 -71°; O3-C4-C5-C6 161°; O3-C4-P8-C9 46°; C4-P8-C10-C11 177°; hydrogen bond N18-H···O21 2.18 Å | 2.99 |
| 4 | C1-C2-O3-C4 -178°; C2-O3-C4-C5 -68°; O3-C4-C5-C6 -48°; O3-C4-P8-C9 -84°; C4-P8-C10-C11 167° | 4.01 |
| 5 | C1-C2-O3-C4 68°; C2-O3-C4-C5 -96°; O3-C4-C5-C6 169°; O3-C4-P8-C9 48°; C4-P8-C10-C11 -178°; hydrogen bond N18-H···O21 2.17 Å | 9.37 |

CCO[C@H](C(C)=O)[P@](C)[C@H]1C[C@@H]2CCCC[C@@H](NC)[C@H]2O1

| conformer | shape | energy above the lowest (kJ/mol) |
| --- | --- | --- |
| 1 | C1-C2-O3-C4 160°; C2-O3-C4-C5 -163°; O3-C4-C5-C6 -16°; O3-C4-P8-C9 -165°; C4-P8-C10-C11 -177° | 0.00 |
| 2 | C1-C2-O3-C4 178°; C2-O3-C4-C5 -90°; O3-C4-C5-C6 -18°; O3-C4-P8-C9 43°; C4-P8-C10-C11 -180° | 12.55 |
| 3 | C1-C2-O3-C4 68°; C2-O3-C4-C5 -89°; O3-C4-C5-C6 158°; O3-C4-P8-C9 51°; C4-P8-C10-C11 83° | 15.67 |
| 4 | C1-C2-O3-C4 -177°; C2-O3-C4-C5 -65°; O3-C4-C5-C6 134°; O3-C4-P8-C9 -76°; C4-P8-C10-C11 175° | 15.78 |
| 5 | C1-C2-O3-C4 72°; C2-O3-C4-C5 -85°; O3-C4-C5-C6 139°; O3-C4-P8-C9 -79°; C4-P8-C10-C11 175° | 22.97 |

CCO[C@H](C(C)C)[C@H](C)c1ccccc1NC(=O)Nc1nn[nH]n1

| conformer | shape | energy above the lowest (kJ/mol) |
| --- | --- | --- |
| 1 | C1-C2-O3-C4 -85°; C2-O3-C4-C5 -102°; O3-C4-C5-C6 65°; O3-C4-C8-C9 -69°; C4-C8-C10-C11 -129°; hydrogen bond N16-H···N21 1.96 Å | 0.00 |
| 2 | C1-C2-O3-C4 -85°; C2-O3-C4-C5 -83°; O3-C4-C5-C6 -67°; O3-C4-C8-C9 34°; C4-C8-C10-C11 72°; hydrogen bond N16-H···N24 1.99 Å | 13.34 |
| 3 | C1-C2-O3-C4 79°; C2-O3-C4-C5 -128°; O3-C4-C5-C6 149°; O3-C4-C8-C9 -58°; C4-C8-C10-C11 -106°; hydrogen bond N16-H···N21 1.98 Å | 13.66 |
| 4 | C1-C2-O3-C4 -72°; C2-O3-C4-C5 -125°; O3-C4-C5-C6 79°; O3-C4-C8-C9 -151°; C4-C8-C10-C11 103°; hydrogen bond N16-H···O3 1.82 Å | 15.97 |
| 5 | C1-C2-O3-C4 178°; C2-O3-C4-C5 -118°; O3-C4-C5-C6 59°; O3-C4-C8-C9 68°; C4-C8-C10-C11 -100°; hydrogen bond N16-H···O3 1.89 Å | 16.23 |

CCO[C@H](C(C)C)[C@@H](C)c1ccccc1NC(=O)Nc1nn[nH]n1

| conformer | shape | energy above the lowest (kJ/mol) |
| --- | --- | --- |
| 1 | C1-C2-O3-C4 -175°; C2-O3-C4-C5 -119°; O3-C4-C5-C6 -63°; O3-C4-C8-C9 175°; C4-C8-C10-C11 -84°; hydrogen bond N16-H···O3 2.25 Å; hydrogen bond N16-H···N21 2.02 Å | 0.00 |
| 2 | C1-C2-O3-C4 -83°; C2-O3-C4-C5 -100°; O3-C4-C5-C6 20°; O3-C4-C8-C9 179°; C4-C8-C10-C11 -87°; hydrogen bond N16-H···O3 2.16 Å; hydrogen bond N16-H···N21 2.04 Å | 18.32 |
| 3 | C1-C2-O3-C4 175°; C2-O3-C4-C5 -151°; O3-C4-C5-C6 61°; O3-C4-C8-C9 71°; C4-C8-C10-C11 -116°; hydrogen bond N16-H···N24 2.00 Å | 22.12 |
| 4 | C1-C2-O3-C4 151°; C2-O3-C4-C5 69°; O3-C4-C5-C6 -82°; O3-C4-C8-C9 -170°; C4-C8-C10-C11 -61°; hydrogen bond N16-H···N24 1.97 Å | 28.02 |
| 5 | C1-C2-O3-C4 -170°; C2-O3-C4-C5 -64°; O3-C4-C5-C6 -179°; O3-C4-C8-C9 -52°; C4-C8-C10-C11 117°; hydrogen bond N16-H···O3 1.77 Å | 29.81 |